## Bond dissociation enthalpies (computed, gas phase, 298.15 K, some bonds left out, ±0.5 kcal/mol)

### CC(=O)NC1CCCC(S)N1

bond	radicals formed	bond dissociation enthalpy (kcal/mol)
C-S	CC(=O)NC1CCC[CH]N1 + [SH] (sulfanyl radical)	70.0
S-H	CC(=O)NC1CCCC([S])N1 + [H] (hydrogen atom)	87.7
C-C	[CH3] (methyl radical) + O=[C]NC1CCCC(S)N1	88.9
C-H	CC(=O)NC1CCC[C](S)N1 + [H] (hydrogen atom)	89.3
C-N	CC([NH])=O + SC1CCC[CH]N1	92.4
C-H	CC(=O)N[C]1CCCC(S)N1 + [H] (hydrogen atom)	93.1
N-H	CC(=O)NC1CCCC(S)[N]1 + [H] (hydrogen atom)	96.5
C-N	C[C]=O (acetyl radical) + [NH]C1CCCC(S)N1	97.2
C-H	CC(=O)NC1CC[CH]C(S)N1 + [H] (hydrogen atom)	98.3
C-H	CC(=O)NC1C[CH]CC(S)N1 + [H] (hydrogen atom)	99.0
C-H	[CH2]C(=O)NC1CCCC(S)N1 + [H] (hydrogen atom)	99.0
C-H	CC(=O)NC1[CH]CCC(S)N1 + [H] (hydrogen atom)	100.7
N-H	CC(=O)[N]C1CCCC(S)N1 + [H] (hydrogen atom)	108.8

### CC(=O)NC1CCCC([N+](=O)[O-])N1

bond	radicals formed	bond dissociation enthalpy (kcal/mol)
C-N	CC(=O)NC1CCC[CH]N1 + O=[N+][O-]	58.7
C-C	[CH3] (methyl radical) + O=[C]NC1CCCC([N+](=O)[O-])N1	88.4
C-N	CC([NH])=O + O=[N+]([O-])C1CCC[CH]N1	92.3
C-H	CC(=O)N[C]1CCCC([N+](=O)[O-])N1 + [H] (hydrogen atom)	93.5
C-N	C[C]=O (acetyl radical) + [NH]C1CCCC([N+](=O)[O-])N1	96.6
C-H	[CH2]C(=O)NC1CCCC([N+](=O)[O-])N1 + [H] (hydrogen atom)	98.4
N-H	CC(=O)NC1CCCC([N+](=O)[O-])[N]1 + [H] (hydrogen atom)	98.7
C-H	CC(=O)NC1C[CH]CC([N+](=O)[O-])N1 + [H] (hydrogen atom)	99.8
C-H	CC(=O)NC1CC[CH]C([N+](=O)[O-])N1 + [H] (hydrogen atom)	100.2
N-H	CC(=O)[N]C1CCCC([N+](=O)[O-])N1 + [H] (hydrogen atom)	107.8

### CC(=O)NC1CCCC(c2ccccc2)N1

bond	radicals formed	bond dissociation enthalpy (kcal/mol)
C-H	CC(=O)NC1CCC[C](c2ccccc2)N1 + [H] (hydrogen atom)	82.4
C-C	[CH3] (methyl radical) + O=[C]NC1CCCC(c2ccccc2)N1	88.7
C-H	CC(=O)N[C]1CCCC(c2ccccc2)N1 + [H] (hydrogen atom)	89.9
C-N	CC([NH])=O + [CH]1CCCC(c2ccccc2)N1	92.7
N-H	CC(=O)NC1CCCC(c2ccccc2)[N]1 + [H] (hydrogen atom)	95.6
C-N	C[C]=O (acetyl radical) + [NH]C1CCCC(c2ccccc2)N1	97.7
C-C	CC(=O)NC1CCC[CH]N1 + [c]1ccccc1 (phenyl radical)	97.8
C-H	CC(=O)NC1C[CH]CC(c2ccccc2)N1 + [H] (hydrogen atom)	99.0
C-H	[CH2]C(=O)NC1CCCC(c2ccccc2)N1 + [H] (hydrogen atom)	99.1
C-H	CC(=O)NC1[CH]CCC(c2ccccc2)N1 + [H] (hydrogen atom)	100.8
C-H	CC(=O)NC1CC[CH]C(c2ccccc2)N1 + [H] (hydrogen atom)	101.8
N-H	CC(=O)[N]C1CCCC(c2ccccc2)N1 + [H] (hydrogen atom)	108.6
C-H	CC(=O)NC1CCCC(c2c[c]ccc2)N1 + [H] (hydrogen atom)	112.3
C-H	CC(=O)NC1CCCC(c2cc[c]cc2)N1 + [H] (hydrogen atom)	112.8
C-H	CC(=O)NC1CCCC(c2[c]cccc2)N1 + [H] (hydrogen atom)	112.9

### CC(=O)NC1CCCCN1

bond	radicals formed	bond dissociation enthalpy (kcal/mol)
C-C	[CH3] (methyl radical) + O=[C]NC1CCCCN1	88.8
C-N	CC([NH])=O + [CH]1CCCCN1	92.7
C-H	CC(=O)N[C]1CCCCN1 + [H] (hydrogen atom)	93.1
C-H	CC(=O)NC1CCC[CH]N1 + [H] (hydrogen atom)	93.4
N-H	CC(=O)NC1CCCC[N]1 + [H] (hydrogen atom)	95.1
C-N	C[C]=O (acetyl radical) + [NH]C1CCCCN1	97.8
C-H	[CH2]C(=O)NC1CCCCN1 + [H] (hydrogen atom)	99.2
C-H	CC(=O)NC1C[CH]CCN1 + [H] (hydrogen atom)	100.1
C-H	CC(=O)NC1CC[CH]CN1 + [H] (hydrogen atom)	101.4
C-H	CC(=O)NC1[CH]CCCN1 + [H] (hydrogen atom)	101.8
N-H	CC(=O)[N]C1CCCCN1 + [H] (hydrogen atom)	107.9